## Enthalpies of homolysis (calculated, isolated molecules, 298.15 K, some bonds left out, machine-learned potential, ±0.5 kcal/mol)

### CSc1cccc2cc[nH]c12

bond: radicals formed | enthalpy of homolysis (kcal/mol)
- C-S: methyl radical ([CH3]) + [S]c1cccc2cc[nH]c12 | 62.9
- C-S: C[S] + [c]1cccc2cc[nH]c12 | 88.7
- N-H: CSc1cccc2c1[N]C=C2 + hydrogen atom ([H]) | 92.3
- C-H: [CH2]Sc1cccc2cc[nH]c12 + hydrogen atom ([H]) | 93.8
- C-H: CSc1c[c]cc2cc[nH]c12 + hydrogen atom ([H]) | 112.9
- C-H: CSc1cc[c]c2cc[nH]c12 + hydrogen atom ([H]) | 113.1
- C-H: CSc1[c]ccc2cc[nH]c12 + hydrogen atom ([H]) | 113.7
- C-H: CSc1cccc2c[c][nH]c12 + hydrogen atom ([H]) | 119.2
- C-H: CSc1cccc2[c]c[nH]c12 + hydrogen atom ([H]) | 119.8

### CCOC(=O)CC(=O)O

- C-C: [CH2]C(=O)OCC + O=[C]O | 86.9
- C-C: CCO[C]=O + [CH2]C(=O)O | 87.3
- C-C: methyl radical ([CH3]) + [CH2]OC(=O)CC(=O)O | 91.5
- C-O: ethyl radical ([CH2]C) + [O]C(=O)CC(=O)O | 91.9
- C-H: CCOC(=O)[CH]C(=O)O + hydrogen atom ([H]) | 93.1
- C-H: C[CH]OC(=O)CC(=O)O + hydrogen atom ([H]) | 98.5
- C-O: CC[O] + O=[C]CC(=O)O | 101.3
- C-H: [CH2]COC(=O)CC(=O)O + hydrogen atom ([H]) | 102.9
- C-O: CCOC(=O)C[C]=O + hydroxyl radical ([OH]) | 109.6
- O-H: CCOC(=O)CC([O])=O + hydrogen atom ([H]) | 111.0

### NC(=O)C1CCC(CO)C1

- C-C: NC(=O)C1C[CH]CC1 + [CH2]O | 86.8
- C-C: N[C]=O + OCC1C[CH]CC1 | 87.0
- C-H: NC(=O)[C]1CCC(CO)C1 + hydrogen atom ([H]) | 92.2
- C-H: NC(=O)C1CCC([CH]O)C1 + hydrogen atom ([H]) | 92.8
- C-H: NC(=O)C1CC[C](CO)C1 + hydrogen atom ([H]) | 95.7
- C-H: NC(=O)C1[CH]CC(CO)C1 + hydrogen atom ([H]) | 96.8
- C-H: NC(=O)C1[CH]C(CO)CC1 + hydrogen atom ([H]) | 97.2
- C-O: [CH2]C1CCC(C(N)=O)C1 + hydroxyl radical ([OH]) | 97.3
- C-H: NC(=O)C1C[CH]C(CO)C1 + hydrogen atom ([H]) | 98.4
- C-N: amino radical ([NH2]) + O=[C]C1CCC(CO)C1 | 100.5
- O-H: NC(=O)C1CCC(C[O])C1 + hydrogen atom ([H]) | 106.8
- N-H: [NH]C(=O)C1CCC(CO)C1 + hydrogen atom ([H]) | 114.9

### CC(=O)Nc1nc(N(C)C)c[nH]1

- C-N: C[N]c1c[nH]c(NC(C)=O)n1 + methyl radical ([CH3]) | 66.8
- C-N: acetyl radical (C[C]=O) + CN(C)c1c[nH]c([NH])n1 | 76.1
- N-H: CC(=O)NC1=NC(N(C)C)=C[N]1 + hydrogen atom ([H]) | 77.6
- C-C: methyl radical ([CH3]) + CN(C)c1c[nH]c(N[C]=O)n1 | 91.0
- C-H: [CH2]N(C)c1c[nH]c(NC(C)=O)n1 + hydrogen atom ([H]) | 91.7
- C-H: [CH2]C(=O)Nc1nc(N(C)C)c[nH]1 + hydrogen atom ([H]) | 97.4
- C-N: CC(=O)Nc1n[c]c[nH]1 + C[N]C | 101.9
- C-H: CC(=O)Nc1nc(N(C)C)[c][nH]1 + hydrogen atom ([H]) | 108.5
- C-N: CC([NH])=O + CN(C)c1c[nH][c]n1 | 120.7

### COC(=O)c1nc(S)cs1

- S-H: COC(=O)c1nc([S])cs1 + hydrogen atom ([H]) | 81.1
- C-S: COC(=O)c1n[c]cs1 + sulfanyl radical ([SH]) | 89.5
- C-O: methyl radical ([CH3]) + [O]C(=O)c1nc(S)cs1 | 89.6
- C-H: [CH2]OC(=O)c1nc(S)cs1 + hydrogen atom ([H]) | 99.5
- C-O: methoxy radical (C[O]) + O=[C]c1nc(S)cs1 | 100.1
- C-H: COC(=O)c1nc(S)[c]s1 + hydrogen atom ([H]) | 119.2